# Reaction enthalpies from bond strengths (calculated, isolated molecules, 298.15 K, bond dissociation enthalpies in kJ/mol, machine-learned potential, ±2 kJ/mol)

CCc1cccc(CC)c1 + water, O → CCc1cccc(CCO)c1 + hydrogen, [H][H]
Broken: C-H in CCc1cccc(CC)c1 426, O-H in water, O 496
Formed: C-O in CCc1cccc(CCO)c1 401, H-H in hydrogen, [H][H] 435
ΔH = 922 - 836 = 86 kJ/mol